Effects of one substituent (computed, isolated molecules, 298.15 K, ±2 kJ/mol)

Bond dissociation enthalpy:

| substituent | molecule | product | bond dissociation enthalpy (kJ/mol) |
| --- | --- | --- | --- |
| dimethylamino | CN(C)CC(Cl)CCO | CN(C)C[CH]CCO + [Cl] | 347.0 |
| methoxymethyl | COCCC(Cl)CCO | COCC[CH]CCO + [Cl] | 353.3 |
| 2-thienyl | OCCC(Cl)Cc1cccs1 | OCC[CH]Cc1cccs1 + [Cl] | 358.0 |
| hydroxy | OCCC(Cl)CO | OC[CH]CCO + [Cl] | 359.2 |
| isopropyl | CC(C)CC(Cl)CCO | CC(C)C[CH]CCO + [Cl] | 359.7 |
| 4-chlorophenyl | OCCC(Cl)Cc1ccc(Cl)cc1 | OCC[CH]Cc1ccc(Cl)cc1 + [Cl] | 359.9 |
| H | CC(Cl)CCO | C[CH]CCO + [Cl] | 360.1 |
| vinyl | C=CCC(Cl)CCO | C=CC[CH]CCO + [Cl] | 360.5 |

| substituent | molecule | product | bond dissociation enthalpy (kJ/mol) |
| --- | --- | --- | --- |
| dimethylamino | CC(=O)OC(NC(=O)c1ccccc1)N(C)C | CC(=O)OC(N[C]=O)N(C)C + [c]1ccccc1 | 425.5 |
| aminomethyl | CC(=O)OC(CN)NC(=O)c1ccccc1 | CC(=O)OC(CN)N[C]=O + [c]1ccccc1 | 425.9 |
| cyclopropyl | CC(=O)OC(NC(=O)c1ccccc1)C1CC1 | CC(=O)OC(N[C]=O)C1CC1 + [c]1ccccc1 | 426.2 |
| amino | CC(=O)OC(N)NC(=O)c1ccccc1 | CC(=O)OC(N)N[C]=O + [c]1ccccc1 | 426.2 |
| methoxy | COC(NC(=O)c1ccccc1)OC(C)=O | COC(N[C]=O)OC(C)=O + [c]1ccccc1 | 426.6 |
| methyl | CC(=O)OC(C)NC(=O)c1ccccc1 | CC(=O)OC(C)N[C]=O + [c]1ccccc1 | 426.8 |
| hydroxy | CC(=O)OC(O)NC(=O)c1ccccc1 | CC(=O)OC(O)N[C]=O + [c]1ccccc1 | 427.9 |
| hydroxymethyl | CC(=O)OC(CO)NC(=O)c1ccccc1 | CC(=O)OC(CO)N[C]=O + [c]1ccccc1 | 428.4 |

Deprotonation enthalpy:

| substituent | molecule | product | deprotonation enthalpy (kJ/mol) |
| --- | --- | --- | --- |
| carboxy | CC(=O)OC1CC(=O)N(C(=O)O)C1 | CC(=O)OC1[CH-]C(=O)N(C(=O)O)C1 | 1416.9 |
| methylsulfonyl | CC(=O)OC1CC(=O)N(S(C)(=O)=O)C1 | CC(=O)OC1[CH-]C(=O)N(S(C)(=O)=O)C1 | 1441.6 |
| fluoro | CC(=O)OC1CC(=O)N(F)C1 | CC(=O)OC1[CH-]C(=O)N(F)C1 | 1455.6 |
| trifluoromethyl | CC(=O)OC1CC(=O)N(C(F)(F)F)C1 | CC(=O)OC1[CH-]C(=O)N(C(F)(F)F)C1 | 1456.1 |
| acetyl | CC(=O)OC1CC(=O)N(C(C)=O)C1 | CC(=O)OC1[CH-]C(=O)N(C(C)=O)C1 | 1456.7 |
| methoxycarbonyl | COC(=O)N1CC(OC(C)=O)CC1=O | COC(=O)N1CC(OC(C)=O)[CH-]C1=O | 1468.8 |
| mercapto | CC(=O)OC1CC(=O)N(S)C1 | CC(=O)OC1[CH-]C(=O)N(S)C1 | 1484.5 |
| hydroxymethyl | CC(=O)OC1CC(=O)N(CO)C1 | CC(=O)OC1[CH-]C(=O)N(CO)C1 | 1486.1 |